**Proton affinities, calculated (isolated molecules, 298.15 K, from a machine-learned potential, ±0.5 kcal/mol)**

**CSCOC(=O)C(N)Cl**

ion formed: atom; proton affinity (kcal/mol)
- CSCOC(=O)C([NH3+])Cl: N; 206.2
- CSCOC(=[OH+])C(N)Cl: O; 200.1
- C[SH+]COC(=O)C(N)Cl: S; 198.7

**CC(=O)OCS(C)=O**

- CC(=O)OCS(C)=[OH+]: O; 216.6

**CSc1noc(S(=O)(=O)c2cncc(CCO)c2)n1**

- CSc1noc(S(=O)(=O)c2c[nH+]cc(CCO)c2)n1: N; 220.3
- CSc1noc(S(=O)(=O)c2cncc(CCO)c2)[nH+]1: N; 206.6
- CSc1nc(S(=O)(=O)c2cncc(CCO)c2)o[nH+]1: N; 199.7
- CSc1noc(S(=O)(=[OH+])c2cncc(CCO)c2)n1: O; 191.6
- C[SH+]c1noc(S(=O)(=O)c2cncc(CCO)c2)n1: S; 182.5

**NC(=O)C1CCC(F)CC1**

- NC(=[OH+])C1CCC(F)CC1: O; 214.4

**CSCC(=O)N(C)CC(F)(F)F**

- CSCC(=[OH+])N(C)CC(F)(F)F: O; 214.8
- C[SH+]CC(=O)N(C)CC(F)(F)F: S; 201.6

**N#CCc1c[nH]c2ccccc12**

- [NH+]#CCc1c[nH]c2ccccc12: N; 195.9

**O=Cc1ccc2cc(S)oc2c1**

- [OH+]=Cc1ccc2cc(S)oc2c1: O; 210.0
- O=Cc1ccc2cc([SH2+])oc2c1: S; 179.3

**COCNc1cccc(Br)c1**

- COC[NH2+]c1cccc(Br)c1: N; 213.1